**Reaction thermochemistry, calculated (gas phase, 298.15 K, ±2 to 5 kJ/mol)**

{"reaction": "CN(CO)c1cnon1 → CN(C=O)c1cnon1 + [H][H] (hydrogen)", "delta_h_kj_per_mol": 22.4, "delta_g_kj_per_mol": -13.5}
{"reaction": "CN(CO)c1cnon1 + ClCl (chlorine) → CN(CO)c1nonc1Cl + Cl (hydrogen chloride)", "delta_h_kj_per_mol": -100.8, "delta_g_kj_per_mol": -97.5}
{"reaction": "CN(CO)c1cnon1 + O[N+](=O)[O-] (nitric acid) → CN(CO)c1nonc1[N+](=O)[O-] + O (water)", "delta_h_kj_per_mol": -69.7, "delta_g_kj_per_mol": -62.8}
{"reaction": "CN(CO)c1cnon1 + ClCl (chlorine) → OCN(CCl)c1cnon1 + Cl (hydrogen chloride)", "delta_h_kj_per_mol": -125.7, "delta_g_kj_per_mol": -123.1}
{"reaction": "CN(CO)c1nncs1 + ClCl (chlorine) → OCN(CCl)c1nncs1 + Cl (hydrogen chloride)", "delta_h_kj_per_mol": -122.2, "delta_g_kj_per_mol": -120.1}
{"reaction": "CN(CO)c1nncs1 + ClCl (chlorine) → CN(c1nncs1)C(O)Cl + Cl (hydrogen chloride)", "delta_h_kj_per_mol": -137.6, "delta_g_kj_per_mol": -132.8}
{"reaction": "CN(CO)c1nncs1 + O[N+](=O)[O-] (nitric acid) → CN(CO)c1nnc([N+](=O)[O-])s1 + O (water)", "delta_h_kj_per_mol": -91.3, "delta_g_kj_per_mol": -87.0}
{"reaction": "CN(CO)c1nncs1 → CN(C=O)c1nncs1 + [H][H] (hydrogen)", "delta_h_kj_per_mol": 24.7, "delta_g_kj_per_mol": -10.0}
{"reaction": "CN(COC(=O)Oc1nnno1)C[Si](C)(C)C + ClCl (chlorine) → CN(COC(=O)Oc1nnno1)C(Cl)[Si](C)(C)C + Cl (hydrogen chloride)", "delta_h_kj_per_mol": -131.0, "delta_g_kj_per_mol": -130.0}
{"reaction": "CN(COC(=O)Oc1nnno1)C[Si](C)(C)C + ClCl (chlorine) → CN(COC(=O)Oc1nnno1)C[Si](C)(C)CCl + Cl (hydrogen chloride)", "delta_h_kj_per_mol": -102.4, "delta_g_kj_per_mol": -100.5}
{"reaction": "CN(COC(=O)Oc1nnno1)C[Si](C)(C)C + O (water) → CN(COC(=O)O)C[Si](C)(C)C + Oc1nnno1", "delta_h_kj_per_mol": -35.6, "delta_g_kj_per_mol": -43.2}
{"reaction": "CN(COC(=O)Oc1nnno1)C[Si](C)(C)C + O (water) → CN(CO)C[Si](C)(C)C + O=C(O)Oc1nnno1", "delta_h_kj_per_mol": 27.1, "delta_g_kj_per_mol": 19.3}
{"reaction": "CN(COC(F)(F)F)c1cnc(C=NO)[nH]1 + ClCl (chlorine) → CN(c1cnc(C=NO)[nH]1)C(Cl)OC(F)(F)F + Cl (hydrogen chloride)", "delta_h_kj_per_mol": -115.9, "delta_g_kj_per_mol": -112.5}
{"reaction": "CN(COC(F)(F)F)c1cnc(C=NO)[nH]1 + O[N+](=O)[O-] (nitric acid) → CN(COC(F)(F)F)c1[nH]c(C=NO)nc1[N+](=O)[O-] + O (water)", "delta_h_kj_per_mol": -106.0, "delta_g_kj_per_mol": -100.0}
{"reaction": "CN(COC(F)(F)F)c1cnc(C=NO)[nH]1 + ClCl (chlorine) → ON=Cc1ncc(N(CCl)COC(F)(F)F)[nH]1 + Cl (hydrogen chloride)", "delta_h_kj_per_mol": -126.2, "delta_g_kj_per_mol": -122.2}
{"reaction": "CN(COC(F)(F)F)c1cnc(C=NO)[nH]1 + ClCl (chlorine) → CN(COC(F)(F)F)c1[nH]c(C=NO)nc1Cl + Cl (hydrogen chloride)", "delta_h_kj_per_mol": -115.4, "delta_g_kj_per_mol": -114.4}
{"reaction": "CN(COc1nc[nH]n1)c1cccc(C#N)c1 + ClCl (chlorine) → CN(COc1n[nH]c(Cl)n1)c1cccc(C#N)c1 + Cl (hydrogen chloride)", "delta_h_kj_per_mol": -110.2, "delta_g_kj_per_mol": -107.0}
{"reaction": "CN(COc1nc[nH]n1)c1cccc(C#N)c1 + O[N+](=O)[O-] (nitric acid) → CN(COc1nc[nH]n1)c1cc(C#N)cc([N+](=O)[O-])c1 + O (water)", "delta_h_kj_per_mol": -115.9, "delta_g_kj_per_mol": -110.3}
{"reaction": "CN(COc1nc[nH]n1)c1cccc(C#N)c1 + ClCl (chlorine) → N#Cc1cccc(N(CCl)COc2nc[nH]n2)c1 + Cl (hydrogen chloride)", "delta_h_kj_per_mol": -134.2, "delta_g_kj_per_mol": -130.4}
{"reaction": "CN(COc1nc[nH]n1)c1cccc(C#N)c1 + ClCl (chlorine) → CN(c1cccc(C#N)c1)C(Cl)Oc1nc[nH]n1 + Cl (hydrogen chloride)", "delta_h_kj_per_mol": -124.4, "delta_g_kj_per_mol": -120.4}
{"reaction": "CN(CS(N)(=O)=O)c1ccccn1 + ClCl (chlorine) → NS(=O)(=O)CN(CCl)c1ccccn1 + Cl (hydrogen chloride)", "delta_h_kj_per_mol": -131.1, "delta_g_kj_per_mol": -127.6}
{"reaction": "CN(CS(N)(=O)=O)c1ccccn1 + ClCl (chlorine) → CN(CS(N)(=O)=O)c1ncccc1Cl + Cl (hydrogen chloride)", "delta_h_kj_per_mol": -95.2, "delta_g_kj_per_mol": -91.1}
{"reaction": "CN(CS(N)(=O)=O)c1ccccn1 + ClCl (chlorine) → CN(c1ccccn1)C(Cl)S(N)(=O)=O + Cl (hydrogen chloride)", "delta_h_kj_per_mol": -106.0, "delta_g_kj_per_mol": -102.8}
{"reaction": "CN(CS(N)(=O)=O)c1ccccn1 + O[N+](=O)[O-] (nitric acid) → CN(CS(N)(=O)=O)c1cc([N+](=O)[O-])ccn1 + O (water)", "delta_h_kj_per_mol": -117.0, "delta_g_kj_per_mol": -110.0}
{"reaction": "CN(CS)c1nc(OC(F)(F)F)nc(NN)c1Nc1ccn[nH]1 + ClCl (chlorine) → CN(c1nc(OC(F)(F)F)nc(NN)c1Nc1ccn[nH]1)C(S)Cl + Cl (hydrogen chloride)", "delta_h_kj_per_mol": -107.1, "delta_g_kj_per_mol": -105.7}
{"reaction": "CN(CS)c1nc(OC(F)(F)F)nc(NN)c1Nc1ccn[nH]1 + O[N+](=O)[O-] (nitric acid) → CN(CS)c1nc(OC(F)(F)F)nc(NN)c1Nc1[nH]ncc1[N+](=O)[O-] + O (water)", "delta_h_kj_per_mol": -144.7, "delta_g_kj_per_mol": -135.7}
{"reaction": "CN(CS)c1nc(OC(F)(F)F)nc(NN)c1Nc1ccn[nH]1 + O[N+](=O)[O-] (nitric acid) → CN(CS)c1nc(OC(F)(F)F)nc(NN)c1Nc1cc([N+](=O)[O-])n[nH]1 + O (water)", "delta_h_kj_per_mol": -112.5, "delta_g_kj_per_mol": -104.9}
{"reaction": "CN(CS)c1nc(OC(F)(F)F)nc(NN)c1Nc1ccn[nH]1 + ClCl (chlorine) → CN(CS)c1nc(OC(F)(F)F)nc(NN)c1Nc1cc(Cl)n[nH]1 + Cl (hydrogen chloride)", "delta_h_kj_per_mol": -112.9, "delta_g_kj_per_mol": -106.6}
{"reaction": "CN(CSC(C#N)P(C)CC(O)C1CCCC1)c1nccnn1 + ClCl (chlorine) → CN(CSC(C#N)P(C)CC(O)C1CCCC1)c1nncc(Cl)n1 + Cl (hydrogen chloride)", "delta_h_kj_per_mol": -125.9, "delta_g_kj_per_mol": -122.1}
{"reaction": "CN(CSC(C#N)P(C)CC(O)C1CCCC1)c1nccnn1 + O (water) → CN(CSC(C(N)=O)P(C)CC(O)C1CCCC1)c1nccnn1", "delta_h_kj_per_mol": -91.2, "delta_g_kj_per_mol": -40.4}
{"reaction": "CN(CSC(C#N)P(C)CC(O)C1CCCC1)c1nccnn1 + C (methane) → CC1CCCC1 (methylcyclopentane) + CN(CSC(C#N)P(C)CCO)c1nccnn1", "delta_h_kj_per_mol": 31.4, "delta_g_kj_per_mol": 12.6}
{"reaction": "CN(CSC(C#N)P(C)CC(O)C1CCCC1)c1nccnn1 + O[N+](=O)[O-] (nitric acid) → CN(CSC(C#N)P(C)CC(O)C1CCCC1)c1nncc([N+](=O)[O-])n1 + O (water)", "delta_h_kj_per_mol": -103.3, "delta_g_kj_per_mol": -96.5}
{"reaction": "CN(C[N+](=O)[O-])C1CCCC1C(F)(F)F + C (methane) → CC1CCCC1N(C)C[N+](=O)[O-] + FC(F)F (fluoroform)", "delta_h_kj_per_mol": 41.7, "delta_g_kj_per_mol": 32.0}
{"reaction": "CN(C[N+](=O)[O-])C1CCCC1C(F)(F)F + ClCl (chlorine) → O=[N+]([O-])CN(CCl)C1CCCC1C(F)(F)F + Cl (hydrogen chloride)", "delta_h_kj_per_mol": -124.0, "delta_g_kj_per_mol": -122.4}
{"reaction": "CN(C[N+](=O)[O-])C1CCCC1C(F)(F)F + 3 [H][H] (hydrogen) → CN(CN)C1CCCC1C(F)(F)F + 2 O (water)", "delta_h_kj_per_mol": -429.8, "delta_g_kj_per_mol": -416.9}
{"reaction": "CN(C[N+](=O)[O-])C1CCCC1C(F)(F)F + ClCl (chlorine) → CN(C[N+](=O)[O-])C1(Cl)CCCC1C(F)(F)F + Cl (hydrogen chloride)", "delta_h_kj_per_mol": -125.7, "delta_g_kj_per_mol": -122.5}
{"reaction": "CN(C[N+](=O)[O-])c1c(C(F)F)cc(O)c(OC(F)(F)F)c1Br + ClCl (chlorine) → CN(C[N+](=O)[O-])c1c(Br)c(OC(F)(F)F)c(O)c(Cl)c1C(F)F + Cl (hydrogen chloride)", "delta_h_kj_per_mol": -94.2, "delta_g_kj_per_mol": -92.0}
{"reaction": "CN(C[N+](=O)[O-])c1c(C(F)F)cc(O)c(OC(F)(F)F)c1Br + C (methane) → Cc1cc(O)c(OC(F)(F)F)c(Br)c1N(C)C[N+](=O)[O-] + FCF", "delta_h_kj_per_mol": 22.8, "delta_g_kj_per_mol": 15.3}
{"reaction": "CN(C[N+](=O)[O-])c1c(C(F)F)cc(O)c(OC(F)(F)F)c1Br + 3 [H][H] (hydrogen) → CN(CN)c1c(C(F)F)cc(O)c(OC(F)(F)F)c1Br + 2 O (water)", "delta_h_kj_per_mol": -436.6, "delta_g_kj_per_mol": -422.9}
{"reaction": "CN(C[N+](=O)[O-])c1c(C(F)F)cc(O)c(OC(F)(F)F)c1Br + O[N+](=O)[O-] (nitric acid) → CN(C[N+](=O)[O-])c1c(Br)c(OC(F)(F)F)c(O)c([N+](=O)[O-])c1C(F)F + O (water)", "delta_h_kj_per_mol": -79.1, "delta_g_kj_per_mol": -69.0}
{"reaction": "CN(C[Si](C)(C)C)c1ncnnc1Cl + ClCl (chlorine) → CN(C[Si](C)(C)CCl)c1ncnnc1Cl + Cl (hydrogen chloride)", "delta_h_kj_per_mol": -107.4, "delta_g_kj_per_mol": -103.2}
{"reaction": "CN(C[Si](C)(C)C)c1ncnnc1Cl + ClCl (chlorine) → CN(C[Si](C)(C)C)c1nc(Cl)nnc1Cl + Cl (hydrogen chloride)", "delta_h_kj_per_mol": -122.3, "delta_g_kj_per_mol": -118.2}
{"reaction": "CN(C[Si](C)(C)C)c1ncnnc1Cl + ClCl (chlorine) → CN(c1ncnnc1Cl)C(Cl)[Si](C)(C)C + Cl (hydrogen chloride)", "delta_h_kj_per_mol": -129.8, "delta_g_kj_per_mol": -126.6}
{"reaction": "CN(C[Si](C)(C)C)c1ncnnc1Cl + O[N+](=O)[O-] (nitric acid) → CN(C[Si](C)(C)C)c1nc([N+](=O)[O-])nnc1Cl + O (water)", "delta_h_kj_per_mol": -104.2, "delta_g_kj_per_mol": -98.1}